Geometry (calculated, isolated molecules, Å, at the energy minimum):

26
C10H12O4
O 1.669 -0.733 1.596
H -3.597 2.313 -1.913
H 2.786 -2.421 0.007
C 0.471 0.051 -0.315
C -2.683 2.577 -1.416
H 1.069 0.479 -1.125
H -0.052 4.077 -0.164
H -2.263 4.686 -1.699
H -0.348 -0.506 -0.775
C -0.838 3.421 -0.488
H 1.741 -2.005 -1.365
C 1.766 -2.176 -0.289
H 0.970 -4.203 -0.583
C 0.853 -3.330 0.049
O -2.049 1.563 -0.760
C -1.990 3.732 -1.285
O 0.986 1.947 1.111
C 0.293 -3.531 1.382
H 1.488 1.345 1.670
C 1.334 -0.922 0.442
H 0.018 -4.531 1.689
C -0.930 2.101 -0.202
H -0.656 0.718 1.375
C -0.063 1.170 0.571
H 0.535 -2.829 2.168
O -0.510 -2.992 0.319
SMILES: O=C(C[C@H]1CO1)C[C@@H](O)c1ccco1

24
C7H13ClO3
H 0.195 -3.539 0.075
C 0.897 1.079 -0.001
C -0.286 -2.606 0.368
H 0.530 -1.546 -1.305
H 1.553 -1.488 0.117
H -0.851 -1.664 2.237
C -0.058 -0.084 0.085
H -1.237 1.905 -1.543
C -0.372 -2.574 1.889
O -1.598 -2.654 -0.153
H -1.970 -1.774 -0.014
H 0.954 3.218 0.121
H -1.013 3.640 -1.344
C 0.212 2.434 -0.043
Cl 1.250 -2.645 2.638
H -0.520 2.504 0.762
H 1.552 0.993 0.872
O -1.231 0.065 0.379
O 0.398 2.617 -2.475
H 0.965 3.389 -2.447
C -0.493 2.679 -1.367
H 1.537 0.937 -0.874
H -0.928 -3.437 2.240
C 0.516 -1.449 -0.216
SMILES: O=C(CCCO)C[C@H](O)CCl

24
C7H13FO3
C 0.981 1.533 0.662
F -1.717 1.418 1.603
H -0.879 -0.415 1.510
H 0.099 -2.219 -0.279
C -0.810 0.491 2.115
H 0.616 1.959 2.725
H -1.134 -2.693 -2.319
H 1.771 -0.431 1.885
H 2.009 1.896 0.697
C -0.173 -0.768 -2.304
O -0.851 -2.089 -0.354
H -1.091 0.268 3.141
C 0.588 1.084 2.074
O 1.495 0.145 2.609
C -0.045 0.485 -1.453
H 0.812 -1.222 -2.429
H -2.150 -1.384 -1.714
H -1.010 0.791 -1.037
O 1.613 -0.613 -0.115
C -1.136 -1.784 -1.710
H 0.327 2.341 0.340
C 0.916 0.371 -0.300
H 0.300 1.338 -2.046
H -0.532 -0.503 -3.300
SMILES: O=C(CCCO)C[C@H](O)CF

22
C6H12O3S
H -1.641 -3.371 0.704
H -0.915 -2.079 -1.250
H 1.005 3.599 0.107
C -1.013 -2.487 0.837
C -0.218 -2.239 -0.427
H 0.178 4.069 -2.292
S 0.628 2.822 -2.126
H -0.580 -2.828 2.709
H -1.453 2.324 -0.174
O -0.927 3.095 0.078
C 0.383 2.809 -0.304
H 0.370 -3.129 -0.652
C 0.869 1.460 0.211
H -1.660 -1.634 1.047
H 1.382 -0.983 -1.172
H 1.908 1.290 -0.076
O -0.086 -2.689 1.901
H 1.368 -1.150 0.565
C 0.717 -1.048 -0.305
O -1.168 0.410 -0.465
H 0.836 1.477 1.305
C 0.017 0.283 -0.221
SMILES: O=C(CCCO)C[C@H](O)S

23
C6H11NO5
H 0.407 -0.973 -2.543
H 1.900 2.095 -1.007
H 0.461 3.098 -1.181
O 0.451 1.643 0.304
C 0.319 -1.461 0.620
C -0.309 -0.779 -0.578
C -0.574 -1.528 1.854
H -0.462 1.880 0.491
H -0.779 1.239 -2.199
O 0.380 0.172 3.159
H 0.770 1.379 -3.023
C 0.602 -0.317 -1.692
C 0.810 2.080 -0.999
H 1.260 -0.973 0.869
C 0.299 1.132 -2.071
N -0.582 -0.114 2.468
H -2.164 -1.515 0.839
O -1.845 -1.970 1.635
O -1.513 0.623 2.197
H 1.648 -0.434 -1.407
H 0.548 -2.487 0.319
H -0.111 -2.125 2.633
O -1.516 -0.667 -0.688
SMILES: O=C(CCCO)C[C@H](O)[N+](=O)[O-]

27
C11H12ClFO2
C 0.051 -0.089 1.021
C -1.486 1.556 -0.148
C -3.106 3.175 -1.173
H -0.361 -2.580 0.050
H -0.750 -0.258 -0.994
C 1.614 -3.393 -0.002
H -3.876 2.941 -0.447
C 1.079 -1.166 0.787
C 2.944 -3.142 0.285
H -1.441 2.230 -2.170
Cl -3.922 3.628 -2.694
H 2.729 -0.005 1.495
H -2.755 1.145 -1.797
H -0.101 1.539 2.013
H 4.416 -1.792 1.035
C 2.425 -0.948 1.067
H 1.323 -4.350 -0.408
C 3.369 -1.940 0.818
O 0.608 0.906 1.854
H -0.821 -0.539 1.510
O -1.782 2.022 0.936
C -0.402 0.518 -0.307
C 0.685 -2.393 0.257
F 3.851 -4.104 0.044
C -2.189 1.996 -1.410
H -2.555 4.045 -0.831
H 0.455 0.997 -0.791
SMILES: O=C(CCCl)C[C@H](O)c1ccc(F)cc1